**Acidities, computed (gas phase, 298.15 K, from a machine-learned potential, ±0.019 eV)**

CC(C)C(O)(O)CC=O

ion formed: atom; deprotonation enthalpy (eV)
- CC(C)C(O)(O)[CH-]C=O: C; 15.023
- CC(C)C([O-])(O)CC=O: O; 15.316

CC(C)C(O)(O)CCN

- CC(C)C([O-])(O)CCN: O; 15.803

CC(C)CC(O)(O)CN

- CC(C)CC([O-])(O)CN: O; 15.572
- CC(C)CC(O)(O)C[NH-]: N; 16.293

CC(N)(O)O

- CC(N)([O-])O: O; 15.675
- CC([NH-])(O)O: N; 16.369

CC(O)(O)B(O)O

- CC(O)(O)B([O-])O: O; 14.992
- CC([O-])(O)B(O)O: O; 15.358

CC(O)(O)C#N

- CC([O-])(O)C#N: O; 14.897

CC(O)(O)C(=O)O

- CC(O)(O)C(=O)[O-]: O; 14.199
- CC([O-])(O)C(=O)O: O; 15.064